# Computed conformers (isolated molecules, atoms numbered as in the SMILES, hydrogens last, machine-learned potential, ±0.004 eV)

## C=C[C@H](CCO)C[C@@H](C=C)CN

conformer: shape | ΔE (eV)
1: C1-C2-C3-C4 113°; C2-C3-C4-C5 173°; C3-C4-C5-O6 -49°; C4-C5-O6-H21 -67°; C2-C3-C7-C8 -70° | 0.000
2: C1-C2-C3-C4 14°; C2-C3-C4-C5 162°; C3-C4-C5-O6 -67°; C4-C5-O6-H21 153°; C2-C3-C7-C8 -62° | 0.022
3: C1-C2-C3-C4 -120°; C2-C3-C4-C5 66°; C3-C4-C5-O6 176°; C4-C5-O6-H21 176°; C2-C3-C7-C8 -160° | 0.025
4: C1-C2-C3-C4 -131°; C2-C3-C4-C5 64°; C3-C4-C5-O6 63°; C4-C5-O6-H21 -175°; C2-C3-C7-C8 78° | 0.032
5: C1-C2-C3-C4 -121°; C2-C3-C4-C5 53°; C3-C4-C5-O6 -84°; C4-C5-O6-H21 166°; C2-C3-C7-C8 -61° | 0.033

## C=C[C@@H](CN)C[C@@H](C=C)CF

1: C1-C2-C3-C4 114°; C2-C3-C4-N5 -62°; C3-C4-N5-H18 -61°; C2-C3-C6-C7 65°; C3-C6-C7-C8 65° | 0.000
2: C1-C2-C3-C4 122°; C2-C3-C4-N5 -170°; C3-C4-N5-H18 -168°; C2-C3-C6-C7 74°; C3-C6-C7-C8 74° | 0.084
3: C1-C2-C3-C4 114°; C2-C3-C4-N5 -65°; C3-C4-N5-H18 59°; C2-C3-C6-C7 177°; C3-C6-C7-C8 179° | 0.104
4: C1-C2-C3-C4 121°; C2-C3-C4-N5 64°; C3-C4-N5-H18 78°; C2-C3-C6-C7 62°; C3-C6-C7-C8 60° | 0.113
5: C1-C2-C3-C4 113°; C2-C3-C4-N5 -62°; C3-C4-N5-H18 -180°; C2-C3-C6-C7 178°; C3-C6-C7-C8 178° | 0.123

## C=C[C@H](CF)C[C@@H](C=C)CN

1: C1-C2-C3-C4 -117°; C2-C3-C4-F5 -62°; C2-C3-C6-C7 -56°; C3-C6-C7-C8 171°; C6-C7-C8-C9 109° | 0.000
2: C1-C2-C3-C4 -116°; C2-C3-C4-F5 63°; C2-C3-C6-C7 -57°; C3-C6-C7-C8 177°; C6-C7-C8-C9 -105° | 0.031
3: C1-C2-C3-C4 106°; C2-C3-C4-F5 -68°; C2-C3-C6-C7 -64°; C3-C6-C7-C8 -175°; C6-C7-C8-C9 -124° | 0.038
4: C1-C2-C3-C4 120°; C2-C3-C4-F5 162°; C2-C3-C6-C7 -176°; C3-C6-C7-C8 55°; C6-C7-C8-C9 97° | 0.042
5: C1-C2-C3-C4 106°; C2-C3-C4-F5 -68°; C2-C3-C6-C7 -65°; C3-C6-C7-C8 178°; C6-C7-C8-C9 8° | 0.047

## C=C[C@H](CN)C[C@@H](C=C)COC

1: C1-C2-C3-C4 -109°; C2-C3-C4-N5 64°; C3-C4-N5-H19 -54°; C2-C3-C6-C7 -59°; C3-C6-C7-C8 -179° | 0.000
2: C1-C2-C3-C4 -115°; C2-C3-C4-N5 172°; C3-C4-N5-H19 -178°; C2-C3-C6-C7 -164°; C3-C6-C7-C8 59° | 0.114
3: C1-C2-C3-C4 -108°; C2-C3-C4-N5 -65°; C3-C4-N5-H19 171°; C2-C3-C6-C7 -83°; C3-C6-C7-C8 -66° | 0.135
4: C1-C2-C3-C4 117°; C2-C3-C4-N5 -71°; C3-C4-N5-H19 51°; C2-C3-C6-C7 -175°; C3-C6-C7-C8 -75° | 0.161
5: C1-C2-C3-C4 117°; C2-C3-C4-N5 -69°; C3-C4-N5-H19 51°; C2-C3-C6-C7 -175°; C3-C6-C7-C8 -76° | 0.176

## C=C[C@@H](CN)C[C@H](C=C)P(C)C

1: C1-C2-C3-C4 114°; C2-C3-C4-N5 -61°; C3-C4-N5-H19 -65°; C2-C3-C6-C7 177°; C3-C6-C7-C8 -56° | 0.000
2: C1-C2-C3-C4 -16°; C2-C3-C4-N5 -64°; C3-C4-N5-H19 -68°; C2-C3-C6-C7 170°; C3-C6-C7-C8 -57° | 0.060
3: C1-C2-C3-C4 -128°; C2-C3-C4-N5 -62°; C3-C4-N5-H19 -71°; C2-C3-C6-C7 176°; C3-C6-C7-C8 -53° | 0.070
4: C1-C2-C3-C4 119°; C2-C3-C4-N5 -170°; C3-C4-N5-H19 175°; C2-C3-C6-C7 167°; C3-C6-C7-C8 -60° | 0.080
5: C1-C2-C3-C4 -107°; C2-C3-C4-N5 -171°; C3-C4-N5-H19 162°; C2-C3-C6-C7 66°; C3-C6-C7-C8 -171° | 0.101

## C=C[C@@H](CN)C[C@@H](C=C)c1ccc(C#N)cc1

1: C1-C2-C3-C4 114°; C2-C3-C4-N5 -62°; C3-C4-N5-H24 55°; C2-C3-C6-C7 69°; C3-C6-C7-C8 72° | 0.000
2: C1-C2-C3-C4 112°; C2-C3-C4-N5 -66°; C3-C4-N5-H24 59°; C2-C3-C6-C7 173°; C3-C6-C7-C8 179° | 0.005
3: C1-C2-C3-C4 7°; C2-C3-C4-N5 74°; C3-C4-N5-H24 -62°; C2-C3-C6-C7 179°; C3-C6-C7-C8 177° | 0.022
4: C1-C2-C3-C4 103°; C2-C3-C4-N5 -61°; C3-C4-N5-H24 54°; C2-C3-C6-C7 80°; C3-C6-C7-C8 176° | 0.029
5: C1-C2-C3-C4 114°; C2-C3-C4-N5 62°; C3-C4-N5-H24 -61°; C2-C3-C6-C7 65°; C3-C6-C7-C8 65° | 0.039